Electron affinities of radicals (computed, gas phase, 298.15 K, machine-learned potential, ±0.5 kcal/mol)

{"radical": "C=C[CH]C=[O+][O-]", "anion": "C=C[CH-]C=[O+][O-]", "electron_affinity_kcal_per_mol": 46.7}
{"radical": "O=C1[CH]CCC1C1CO1", "anion": "O=C1[CH-]CCC1C1CO1", "electron_affinity_kcal_per_mol": 43.9}
{"radical": "O=C1CCC[C]1C1CO1", "anion": "O=C1CCC[C-]1C1CO1", "electron_affinity_kcal_per_mol": 44.0}
{"radical": "ON=C(C[S])C1CC1", "anion": "ON=C(C[S-])C1CC1", "electron_affinity_kcal_per_mol": 54.9}
{"radical": "[CH2]S(=O)(=O)NC(CO)C(=O)O", "anion": "[CH2-]S(=O)(=O)NC(CO)C(=O)O", "electron_affinity_kcal_per_mol": 72.1}
{"radical": "CS(=O)(=O)[N]C(CO)C(=O)O", "anion": "CS(=O)(=O)[N-]C(CO)C(=O)O", "electron_affinity_kcal_per_mol": 93.7}
{"radical": "CS(=O)(=O)N[C](CO)C(=O)O", "anion": "CS(=O)(=O)N[C-](CO)C(=O)O", "electron_affinity_kcal_per_mol": 57.2}
{"radical": "CS(=O)(=O)NC(CO)C([O])=O", "anion": "CS(=O)(=O)NC(CO)C(=O)[O-]", "electron_affinity_kcal_per_mol": 104.9}